# Calculated conformers (gas phase, atoms numbered as in the SMILES, hydrogens last, from a machine-learned potential, ±0.1 kcal/mol)

## C1C[C@@H]2CCC[C@]23OCC[C@@H]3C1

| conformer | shape | ΔE (kcal/mol) |
| --- | --- | --- |
| 1 | C4 on C3 equatorial; C6 on C7 equatorial; O8 on C7 axial; C10 on C11 equatorial | 0.00 |
| 2 | differs in other angles | 4.10 |

## C1C[C@@H]2CCC[C@H](Nc3nnn[nH]3)[C@@H]2C1

| conformer | shape | ΔE (kcal/mol) |
| --- | --- | --- |
| 1 | C6-C7-N8-C9 166°; C7-N8-C9-N10 -16°; C2 on C3 equatorial; N8 on C7 equatorial; C15 on C14 axial | 0.00 |
| 2 | C6-C7-N8-C9 175°; C7-N8-C9-N10 142°; C2 on C3 equatorial; N8 on C7 equatorial; C15 on C14 axial | 0.13 |
| 3 | C6-C7-N8-C9 70°; C7-N8-C9-N10 15°; C2 on C3 equatorial; N8 on C7 equatorial; C15 on C14 axial | 0.14 |
| 4 | C6-C7-N8-C9 88°; C7-N8-C9-N10 160°; C2 on C3 equatorial; N8 on C7 equatorial; C15 on C14 axial | 1.33 |

## C1C[C@@H]2CCC[C@H](Nc3nnn[nH]3)[C@H]2C1

| conformer | shape | ΔE (kcal/mol) |
| --- | --- | --- |
| 1 | C6-C7-N8-C9 72°; C7-N8-C9-N10 15°; C2 on C3 equatorial; N8 on C7 equatorial; C15 on C14 equatorial | 0.00 |
| 2 | C6-C7-N8-C9 166°; C7-N8-C9-N10 140°; C2 on C3 equatorial; N8 on C7 equatorial; C15 on C14 equatorial | 0.13 |
| 3 | C6-C7-N8-C9 152°; C7-N8-C9-N10 -17°; C2 on C3 equatorial; N8 on C7 equatorial; C15 on C14 equatorial | 0.25 |
| 4 | C6-C7-N8-C9 63°; C7-N8-C9-N10 -146°; C2 on C3 equatorial; N8 on C7 equatorial; C15 on C14 equatorial | 0.27 |